## Bond lengths and angles of NC(=O)n1cnc2c1S[C@H](Oc1cnccc1OC(F)(F)F)S2 (calculated, gas phase, atoms numbered as in the SMILES, hydrogens last)

bond: length (Å)
N1-C2: 1.357
C2=O3: 1.205
C2-N4: 1.418
N4:C5: 1.383
C5:N6: 1.308
N6:C7: 1.372
C7:C8: 1.359
C8-S9: 1.739
S9-C10: 1.813
C10-O11: 1.423
O11-C12: 1.373
C12:C13: 1.388
C13:N14: 1.333
N14:C15: 1.332
C15:C16: 1.391
C16:C17: 1.385
C17-O18: 1.380
O18-C19: 1.354
C19-F20: 1.331
C19-F21: 1.328
C19-F22: 1.316
C10-S23: 1.823
C8:N4: 1.383
C17:C12: 1.393
S23-C7: 1.744
N1-H24: 1.006
N1-H25: 1.004
C5-H26: 1.075
C10-H27: 1.089
C13-H28: 1.082
C15-H29: 1.082
C16-H30: 1.077

angle: value (degrees)
N1-C2-O3: 125.5
N1-C2-N4: 113.8
O3-C2-N4: 120.6
C2-N4-C5: 123.2
C2-N4-C8: 131.2
C5-N4-C8: 105.4
N4-C5-N6: 112.8
C5-N6-C7: 104.3
N6-C7-C8: 111.8
N6-C7-S23: 131.5
C8-C7-S23: 116.7
C7-C8-S9: 118.9
C7-C8-N4: 105.6
S9-C8-N4: 135.4